Conformers (calculated, gas phase, atoms numbered as in the SMILES, hydrogens last, ±0.004 eV):

CC(C)[C@@](N)(O)CCN:

conformer,shape,relative energy (eV)
1,C1-C2-C4-N5 -57°; C2-C4-N5-H17 66°; C2-C4-O6-H19 78°; C2-C4-C7-C8 -55°; C4-C7-C8-N9 -61°; hydrogen bond O6-H···N9 1.95 Å,0.000
2,C1-C2-C4-N5 -62°; C2-C4-N5-H17 176°; C2-C4-O6-H19 163°; C2-C4-C7-C8 180°; C4-C7-C8-N9 60°; hydrogen bond O6-H···N9 1.94 Å,0.029
3,C1-C2-C4-N5 178°; C2-C4-N5-H17 72°; C2-C4-O6-H19 159°; C2-C4-C7-C8 179°; C4-C7-C8-N9 65°; hydrogen bond O6-H···N9 1.90 Å,0.063
4,C1-C2-C4-N5 54°; C2-C4-N5-H17 54°; C2-C4-O6-H19 165°; C2-C4-C7-C8 168°; C4-C7-C8-N9 44°; hydrogen bond O6-H···N9 1.97 Å,0.083
5,C1-C2-C4-N5 72°; C2-C4-N5-H17 61°; C2-C4-O6-H19 85°; C2-C4-C7-C8 -62°; C4-C7-C8-N9 -57°; hydrogen bond O6-H···N9 1.94 Å,0.101

N[C@@H]1CNCCO1:

conformer,shape,relative energy (eV)
1,H8-N1-C2-C3 64°; N1 on C2 equatorial,0.000
2,H8-N1-C2-C3 62°; N1 on C2 equatorial,0.029